Isomers, calculated (gas phase, 298.15 K):

C13H17N3O2S (±0.3 kcal/mol)

{"isomer": "CO/C(=N/[C@H]1CS[C@@H]2CCCO[C@@H]21)c1ccncn1", "delta_h_relative_to_the_lowest_isomer_listed_kcal_per_mol": 0.0}
{"isomer": "CO/C(=N/[C@H]1CS[C@@H]2CCCO[C@H]21)c1ccncn1", "delta_h_relative_to_the_lowest_isomer_listed_kcal_per_mol": 2.2}
{"isomer": "CO/C(=N/[C@H]1CS[C@H]2CCCO[C@@H]12)c1ccncn1", "delta_h_relative_to_the_lowest_isomer_listed_kcal_per_mol": 1.7}
{"isomer": "CO/C(=N/[C@H]1CS[C@H]2CCCO[C@H]12)c1ccncn1", "delta_h_relative_to_the_lowest_isomer_listed_kcal_per_mol": 1.6}

C12H11NO2 (±0.7 kcal/mol)

{"isomer": "CC(=O)Nc1cccc2ccc(O)cc12", "delta_h_relative_to_the_lowest_isomer_listed_kcal_per_mol": 2.9}
{"isomer": "CCc1cccc2ccc([N+](=O)[O-])cc12", "delta_h_relative_to_the_lowest_isomer_listed_kcal_per_mol": 71.2}
{"isomer": "COc1ccc2cccc(C(N)=O)c2c1", "delta_h_relative_to_the_lowest_isomer_listed_kcal_per_mol": 9.4}
{"isomer": "NC(=O)c1ccc2cccc(CO)c2c1", "delta_h_relative_to_the_lowest_isomer_listed_kcal_per_mol": 2.4}
{"isomer": "NCc1cccc2ccc(C(=O)O)cc12", "delta_h_relative_to_the_lowest_isomer_listed_kcal_per_mol": 0.0}
{"isomer": "CC(=O)Nc1ccc2cccc(O)c2c1", "delta_h_relative_to_the_lowest_isomer_listed_kcal_per_mol": 1.5}

C9H10N2O5S (±0.3 kcal/mol)

{"isomer": "C=C(Cc1sc(CO)cc1/C(O)=N/O)[N+](=O)[O-]", "delta_h_relative_to_the_lowest_isomer_listed_kcal_per_mol": 0.0}
{"isomer": "C=C(Cc1sc(CO)cc1/C(O)=N\\O)[N+](=O)[O-]", "delta_h_relative_to_the_lowest_isomer_listed_kcal_per_mol": 5.9}